Conformers (computed, isolated molecules, atoms numbered as in the SMILES, hydrogens last, ±0.1 kcal/mol)

CC(=O)OC[C@@H](CCC(=O)O)N(C)C

conformer: shape | energy above the lowest (kcal/mol)
1: C1-C2-O4-C5 179°; C2-O4-C5-C6 180°; O4-C5-C6-C7 67°; C5-C6-C7-C8 -178°; C6-C7-C8-C9 -79° | 0.00
2: C1-C2-O4-C5 179°; C2-O4-C5-C6 -79°; O4-C5-C6-C7 -179°; C5-C6-C7-C8 -173°; C6-C7-C8-C9 -172° | 0.54
3: C1-C2-O4-C5 178°; C2-O4-C5-C6 -81°; O4-C5-C6-C7 155°; C5-C6-C7-C8 -81°; C6-C7-C8-C9 -74° | 1.18
4: C1-C2-O4-C5 -179°; C2-O4-C5-C6 81°; O4-C5-C6-C7 76°; C5-C6-C7-C8 -66°; C6-C7-C8-C9 -59° | 1.42
5: C1-C2-O4-C5 -179°; C2-O4-C5-C6 83°; O4-C5-C6-C7 68°; C5-C6-C7-C8 -175°; C6-C7-C8-C9 -180° | 1.69

CC(=O)OC[C@@H](CCO)S(C)(=O)=O

1: C1-C2-O4-C5 -172°; C2-O4-C5-C6 105°; O4-C5-C6-C7 171°; C5-C6-C7-C8 -177°; C6-C7-C8-O9 -85°; hydrogen bond O9-H···O13 1.90 Å | 0.00
2: C1-C2-O4-C5 -179°; C2-O4-C5-C6 -105°; O4-C5-C6-C7 59°; C5-C6-C7-C8 -175°; C6-C7-C8-O9 -81°; hydrogen bond O9-H···O13 1.93 Å | 0.73
3: C1-C2-O4-C5 -171°; C2-O4-C5-C6 105°; O4-C5-C6-C7 171°; C5-C6-C7-C8 -93°; C6-C7-C8-O9 60° | 1.15
4: C1-C2-O4-C5 -179°; C2-O4-C5-C6 80°; O4-C5-C6-C7 84°; C5-C6-C7-C8 -67°; C6-C7-C8-O9 75° | 1.28
5: C1-C2-O4-C5 177°; C2-O4-C5-C6 78°; O4-C5-C6-C7 57°; C5-C6-C7-C8 46°; C6-C7-C8-O9 49°; hydrogen bond O9-H···O12 2.17 Å | 2.13

CC(=O)OC[C@@H](CCO)[N+](=O)[O-]

1: C1-C2-O4-C5 179°; C2-O4-C5-C6 -79°; O4-C5-C6-C7 -178°; C5-C6-C7-C8 179°; C6-C7-C8-O9 176° | 0.00
2: C1-C2-O4-C5 179°; C2-O4-C5-C6 -79°; O4-C5-C6-C7 -176°; C5-C6-C7-C8 -73°; C6-C7-C8-O9 73° | 0.05
3: C1-C2-O4-C5 180°; C2-O4-C5-C6 -80°; O4-C5-C6-C7 172°; C5-C6-C7-C8 59°; C6-C7-C8-O9 -69° | 0.12
4: C1-C2-O4-C5 179°; C2-O4-C5-C6 -179°; O4-C5-C6-C7 -58°; C5-C6-C7-C8 -168°; C6-C7-C8-O9 59° | 0.16
5: C1-C2-O4-C5 180°; C2-O4-C5-C6 82°; O4-C5-C6-C7 68°; C5-C6-C7-C8 -169°; C6-C7-C8-O9 65° | 0.78

CC(=O)OCC[C@@H](CCl)N(C)C

1: C1-C2-O4-C5 179°; C2-O4-C5-C6 -80°; O4-C5-C6-C7 -177°; C5-C6-C7-C8 -177°; C6-C7-C8-Cl9 -67° | 0.00
2: C1-C2-O4-C5 -180°; C2-O4-C5-C6 -82°; O4-C5-C6-C7 -63°; C5-C6-C7-C8 169°; C6-C7-C8-Cl9 -71° | 0.46
3: C1-C2-O4-C5 -180°; C2-O4-C5-C6 80°; O4-C5-C6-C7 -176°; C5-C6-C7-C8 176°; C6-C7-C8-Cl9 -173° | 1.46
4: C1-C2-O4-C5 179°; C2-O4-C5-C6 -81°; O4-C5-C6-C7 -70°; C5-C6-C7-C8 67°; C6-C7-C8-Cl9 52° | 1.63
5: C1-C2-O4-C5 -180°; C2-O4-C5-C6 81°; O4-C5-C6-C7 -176°; C5-C6-C7-C8 -80°; C6-C7-C8-Cl9 74° | 1.66

CC(C)(C)C[C@@H](C#N)CCF

1: C1-C2-C5-C6 63°; C2-C5-C6-C7 79°; C5-C6-C9-C10 176°; C6-C9-C10-F11 -61° | 0.00
2: C1-C2-C5-C6 -57°; C2-C5-C6-C7 83°; C5-C6-C9-C10 72°; C6-C9-C10-F11 60° | 1.00
3: C1-C2-C5-C6 65°; C2-C5-C6-C7 80°; C5-C6-C9-C10 -64°; C6-C9-C10-F11 70° | 1.25
4: C1-C2-C5-C6 -179°; C2-C5-C6-C7 79°; C5-C6-C9-C10 178°; C6-C9-C10-F11 -177° | 1.38
5: C1-C2-C5-C6 -176°; C2-C5-C6-C7 84°; C5-C6-C9-C10 84°; C6-C9-C10-F11 -62° | 1.99

CC(C)(C)CC[C@@H](CC(=O)O)S(C)(=O)=O

1: C1-C2-C5-C6 63°; C2-C5-C6-C7 -173°; C5-C6-C7-C8 -54°; C6-C7-C8-C9 -164°; C7-C8-C9-O10 11° | 0.00
2: C1-C2-C5-C6 179°; C2-C5-C6-C7 175°; C5-C6-C7-C8 59°; C6-C7-C8-C9 -88°; C7-C8-C9-O10 -25° | 0.10
3: C1-C2-C5-C6 179°; C2-C5-C6-C7 176°; C5-C6-C7-C8 60°; C6-C7-C8-C9 -91°; C7-C8-C9-O10 -29° | 0.60
4: C1-C2-C5-C6 -59°; C2-C5-C6-C7 -175°; C5-C6-C7-C8 -55°; C6-C7-C8-C9 -66°; C7-C8-C9-O10 -25° | 0.89
5: C1-C2-C5-C6 67°; C2-C5-C6-C7 94°; C5-C6-C7-C8 78°; C6-C7-C8-C9 -150°; C7-C8-C9-O10 9° | 0.95